Computed vibrations (isolated molecules, harmonic)

N#C[C@H]1CC[C@@H]1C1CC1, C8H11N:

Vibrational wavenumbers, cm⁻¹: 60, 88, 152, 162, 215, 292, 375, 414, 528, 542, 587, 764, 793, 812, 836, 905, 928, 943, 952, 995, 1017, 1051, 1056, 1078, 1102, 1116, 1135, 1189, 1202, 1222, 1227, 1249, 1262, 1273, 1274, 1319, 1366, 1452, 1476, 1490, 1510, 1521, 2285, 3053, 3066, 3081, 3086, 3133, 3145, 3145, 3150, 3151, 3232, 3245
Zero-point energy: 108.2 kcal/mol
Entropy at 298.15 K (vibrations below 60 cm^-1 counted as 60): 385.8 J/(mol K)
Rotational constants (GHz): 2.343, 1.261, 0.882

COc1ccc(/C(C)=C/P(C)C)cc1, C12H17OP:

Vibrational wavenumbers, cm⁻¹: 22, 39, 57, 78, 94, 137, 185, 199, 204, 219, 240, 242, 256, 287, 301, 325, 364, 415, 423, 481, 504, 556, 559, 646, 688, 721, 722, 734, 783, 816, 824, 830, 840, 862, 897, 926, 951, 967, 980, 994, 1028, 1063, 1079, 1094, 1137, 1183, 1203, 1214, 1248, 1290, 1312, 1324, 1328, 1341, 1350, 1413, 1450, 1466, 1467, 1476, 1480, 1481, 1490, 1501, 1507, 1518, 1554, 1616, 1652, 1660, 3022, 3022, 3024, 3035, 3090, 3096, 3103, 3109, 3111, 3128, 3129, 3146, 3158, 3191, 3200, 3208, 3222
Zero-point energy: 163.4 kcal/mol
Entropy at 298.15 K (vibrations below 60 cm^-1 counted as 60): 526.0 J/(mol K)
Rotational constants (GHz): 1.735, 0.225, 0.212

N#Cc1ccc(CCCc2ccco2)cc1, C14H13NO:

Vibrational wavenumbers, cm⁻¹: 20, 34, 49, 71, 82, 124, 152, 224, 232, 313, 354, 361, 409, 415, 446, 514, 549, 567, 611, 635, 656, 668, 701, 743, 747, 798, 820, 826, 856, 859, 876, 889, 900, 941, 976, 991, 992, 1021, 1031, 1042, 1082, 1109, 1127, 1159, 1182, 1191, 1199, 1220, 1236, 1244, 1275, 1302, 1318, 1340, 1363, 1386, 1386, 1424, 1444, 1482, 1490, 1495, 1548, 1553, 1611, 1644, 1660, 2280, 3040, 3042, 3048, 3085, 3092, 3102, 3177, 3186, 3207, 3208, 3255, 3267, 3293
Zero-point energy: 147.6 kcal/mol
Entropy at 298.15 K (vibrations below 60 cm^-1 counted as 60): 496.3 J/(mol K)
Rotational constants (GHz): 1.207, 0.261, 0.231

OB(O)[C@H]1CN[C@H](C(F)F)[C@H]1CSc1ncncn1, C9H13BF2N4O2S:

Vibrational wavenumbers, cm⁻¹: 31, 49, 55, 58, 73, 88, 105, 120, 140, 158, 171, 212, 243, 257, 281, 346, 356, 386, 396, 420, 455, 496, 514, 539, 564, 596, 621, 685, 703, 743, 771, 788, 804, 821, 828, 835, 870, 933, 960, 983, 984, 1002, 1012, 1023, 1034, 1047, 1068, 1092, 1138, 1141, 1149, 1160, 1169, 1190, 1199, 1236, 1244, 1252, 1259, 1274, 1295, 1303, 1315, 1346, 1367, 1379, 1405, 1411, 1421, 1422, 1427, 1434, 1464, 1479, 1538, 1564, 1607, 3015, 3036, 3043, 3066, 3075, 3086, 3086, 3136, 3188, 3196, 3581, 3602, 3852
Zero-point energy: 153.3 kcal/mol
Entropy at 298.15 K (vibrations below 60 cm^-1 counted as 60): 573.7 J/(mol K)
Rotational constants (GHz): 0.471, 0.232, 0.186

CO/C(=N/O)[C@]1(C)CC[C@]([C@@H](O)CO)(P(C)C)[C@@H]1NN, C12H26N3O4P:

Vibrational wavenumbers, cm⁻¹: 38, 65, 85, 102, 104, 132, 140, 151, 168, 176, 182, 195, 223, 230, 232, 251, 252, 258, 263, 268, 275, 292, 304, 318, 322, 329, 342, 357, 360, 369, 378, 390, 398, 422, 464, 484, 516, 545, 579, 646, 667, 681, 695, 702, 724, 778, 805, 839, 856, 873, 901, 907, 921, 945, 962, 971, 988, 1001, 1003, 1021, 1032, 1039, 1073, 1081, 1100, 1105, 1125, 1153, 1175, 1183, 1198, 1215, 1225, 1238, 1247, 1265, 1274, 1297, 1313, 1320, 1324, 1327, 1334, 1349, 1358, 1364, 1384, 1393, 1419, 1425, 1463, 1466, 1471, 1479, 1483, 1486, 1492, 1499, 1503, 1509, 1518, 1521, 1522, 1525, 1662, 1691, 3009, 3027, 3035, 3035, 3051, 3055, 3056, 3068, 3098, 3100, 3107, 3109, 3112, 3127, 3132, 3136, 3160, 3160, 3162, 3170, 3429, 3500, 3563, 3787, 3844, 3866
Zero-point energy: 249.3 kcal/mol
Entropy at 298.15 K (vibrations below 60 cm^-1 counted as 60): 640.9 J/(mol K)
Rotational constants (GHz): 0.475, 0.241, 0.209

CCC(O)(O)c1ccc(Cl)cc1, C9H11ClO2:

Vibrational wavenumbers, cm⁻¹: 47, 61, 109, 169, 182, 226, 258, 295, 310, 315, 362, 397, 417, 429, 477, 519, 527, 597, 639, 642, 737, 763, 798, 847, 851, 921, 974, 992, 1003, 1036, 1056, 1090, 1119, 1119, 1124, 1164, 1194, 1205, 1274, 1312, 1328, 1344, 1381, 1416, 1425, 1438, 1492, 1505, 1518, 1532, 1621, 1647, 3039, 3048, 3093, 3125, 3129, 3192, 3207, 3213, 3225, 3808, 3821
Zero-point energy: 115.9 kcal/mol
Entropy at 298.15 K (vibrations below 60 cm^-1 counted as 60): 447.1 J/(mol K)
Rotational constants (GHz): 1.858, 0.405, 0.395